Bonds broken and formed, computed (isolated molecules, 298.15 K, bond dissociation enthalpies in kJ/mol, ±2 kJ/mol)

NCN1CCC(C(F)(F)F)CC1=O + hydrogen ([H][H]) -> fluoroform (FC(F)F) + NCN1CCCCC1=O; broken C-C in NCN1CCC(C(F)(F)F)CC1=O 416.2, H-H in hydrogen ([H][H]) 435.4; formed C-H in fluoroform (FC(F)F) 446.1, C-H in NCN1CCCCC1=O 414.3; ΔH 851.6 - 860.4 = -8.8 kJ/mol

CCC(C#N)c1ccco1 + hydrogen bromide (Br) -> N#CC(CBr)c1ccco1 + methane (C); broken C-C in CCC(C#N)c1ccco1 388.2, Br-H in hydrogen bromide (Br) 364.7; formed C-Br in N#CC(CBr)c1ccco1 296.7, C-H in methane (C) 438.0; ΔH 752.9 - 734.7 = 18.2 kJ/mol

CC(C)C1CCCC(CN)C1 + chloromethane (CCl) -> CC1CCCC(C(C)C)C1 + NCCl; broken C-C in CC(C)C1CCCC(CN)C1 340.4, C-Cl in chloromethane (CCl) 349.7; formed C-C in CC1CCCC(C(C)C)C1 372.7, C-Cl in NCCl 342.8; ΔH 690.1 - 715.5 = -25.4 kJ/mol